## Geometry (calculated, isolated molecules, Å, at the energy minimum)

26
C9H15NO
H 3.428 -2.511 3.050
H -0.811 1.745 -0.303
H 2.827 -1.404 4.315
H -0.445 -1.627 0.683
C 2.992 -1.533 3.250
H 1.829 -2.839 1.006
H -2.032 1.632 -3.123
O 0.689 -0.965 3.042
H 3.703 -0.784 2.899
H 1.526 -0.249 -1.198
C 0.509 -1.311 0.281
H -0.593 -0.240 -2.629
C -0.617 -0.049 -1.562
C 0.556 -0.553 -0.814
C -1.986 -0.000 -0.943
C -1.231 1.277 -1.186
C 1.694 -1.368 2.502
H -2.828 -0.210 -1.587
C 1.723 -1.747 1.032
H -3.570 2.550 -1.508
H -2.097 -0.338 0.076
C -1.707 2.219 -2.261
N -2.805 3.102 -1.877
H -2.510 3.710 -1.124
H -0.881 2.844 -2.603
H 2.634 -1.347 0.580
SMILES: CC(=O)C/C=C/[C@H]1C[C@@H]1CN